## Geometry, calculated (isolated molecules, Å, at the energy minimum)

### C[C@H]1C[C@H]2CC[C@H](CO)NC[C@H]2CC[C@@H]1CN, C14H28N2O

Rotational constants (GHz): 1.157, 0.209, 0.189

45
C[C@H]1C[C@H]2CC[C@H](CO)NC[C@H]2CC[C@@H]1CN
H 0.517 2.131 -3.355
H -0.522 -0.572 -3.306
H -0.637 -2.065 3.729
H 0.803 1.178 0.559
H -0.545 2.304 3.076
C -1.196 1.556 -4.462
H -0.800 1.796 0.851
H -2.078 0.911 -4.340
H 1.769 -2.345 -0.417
C 0.694 -1.961 1.413
C 0.692 -0.895 2.512
H 0.118 1.181 4.254
C -1.739 0.688 -1.193
H -1.248 0.009 2.474
H 0.165 -0.790 4.611
H 2.174 -2.075 4.539
H -1.873 2.565 -2.241
H 0.150 0.538 -5.350
H -2.562 1.087 -0.594
N 1.271 -2.512 4.406
C -0.218 0.322 2.261
C -0.325 1.446 -3.223
H -2.196 -0.018 -1.893
N 0.235 0.097 -3.222
H -0.317 -2.361 1.283
H 1.412 -3.292 3.780
H -0.432 2.390 -1.279
H 1.844 -0.901 -2.342
C -0.810 -0.065 -0.228
C 0.144 1.469 3.206
C -0.214 0.874 0.830
H -1.462 -0.761 0.308
C 0.322 -1.553 3.852
C 0.254 -0.928 -0.920
C 1.028 -0.237 -2.044
H 2.050 -0.764 0.260
H 1.497 0.679 -1.673
H 1.722 -0.520 2.598
C 1.268 -1.507 0.071
H -0.275 -1.772 -1.384
H 1.301 -2.794 1.772
O -0.483 1.210 -5.630
H -1.550 2.580 -4.580
C -1.098 1.848 -1.954
H 1.150 1.831 2.983

### C[C@H]1C[C@H]2CC[C@H](COc3cc(C(F)F)ncn3)[C@H]21, C14H18F2N2O

Rotational constants (GHz): 1.033, 0.132, 0.129

37
C[C@H]1C[C@H]2CC[C@H](COc3cc(C(F)F)ncn3)[C@H]21
H 2.894 -1.916 1.727
O 0.117 1.058 -0.831
H 0.625 3.539 -1.373
N -1.676 1.253 -2.261
H -3.232 1.631 -3.551
H -1.742 -0.490 1.962
C -2.366 2.067 -3.071
C 0.210 -2.350 0.689
H -1.626 5.866 -3.174
H -0.248 -2.786 -0.200
H -1.332 -0.335 -0.335
H 0.225 -4.007 3.247
H 3.104 -2.954 0.316
H -0.179 -0.851 -1.565
C -0.642 -2.348 1.999
F 0.091 5.833 -2.155
N -2.110 3.334 -3.341
H -0.896 -0.761 3.480
C -1.025 3.840 -2.728
C 0.399 -0.190 1.801
C -0.236 3.119 -1.868
H -1.573 -2.909 1.957
H 1.649 -0.801 0.111
C 0.615 -0.889 0.450
H 3.298 -3.616 1.938
C -0.281 -0.309 -0.624
C -0.825 -0.890 2.400
H 1.113 -4.297 1.016
H 0.272 0.886 1.692
F -0.061 5.310 -4.267
H 1.269 -0.351 2.439
C -0.721 5.270 -3.083
C 2.716 -2.919 1.334
C 1.247 -3.279 1.382
H 1.044 -2.451 3.424
C 0.504 -3.093 2.726
C -0.622 1.786 -1.664